## Proton affinities (computed, gas phase, 298.15 K, ±0.02 eV)

### C[Si](C)(C)COP(=O)(O)O

ion formed: atom; proton affinity (eV)
- C[Si](C)(C)COP(O)(O)=[OH+]: O; 9.058
- C[Si](C)(C)C[OH+]P(=O)(O)O: O; 7.996
- C[Si](C)(C)COP(=O)(O)[OH2+]: O; 7.553

### FC1COO1

- FC1C[OH+]O1: O; 7.229
- FC1CO[OH+]1: O; 7.176

### Cc1c[nH]nc1B(O)O

- Cc1c[nH][nH+]c1B(O)O: N; 9.559

### O=C(NCO)c1cccc(F)c1

- OCNC(=[OH+])c1cccc(F)c1: O; 9.135

### CC(C)(C)c1cccc(C(=O)NCN)c1

- CC(C)(C)c1cccc(C(=O)NC[NH3+])c1: N; 9.739
- CC(C)(C)c1cccc(C(=[OH+])NCN)c1: O; 9.587